## Geometry and vibrations of O=Cc1cnccc1Br, C6H4BrNO (calculated, isolated molecules, Å, at the energy minimum)

Frequencies (harmonic, cm-1): 83, 129, 169, 226, 261, 328, 408, 485, 516, 662, 700, 733, 839, 843, 962, 1001, 1023, 1065, 1084, 1202, 1216, 1265, 1311, 1417, 1436, 1499, 1594, 1616, 1749, 3000, 3184, 3192, 3220
Zero-point energy: 54.9 kcal/mol
Entropy at 298.15 K (vibrations below 60 cm^-1 counted as 60): 376.9 J/(mol K)
Rotational constants (GHz): 1.612, 0.932, 0.591

13
O=Cc1cnccc1Br C6H4BrNO
C -2.1236 0.2049 -0.5866
H -2.7689 0.5093 0.2491
Br -1.1691 0.8162 2.4566
H 3.0613 -0.4637 0.1941
C 1.9960 -0.3132 0.0797
N 1.4967 -0.5405 -1.1403
C -0.1255 0.2712 0.9808
C 0.1897 -0.3580 -1.2936
H 1.6927 0.2604 2.1325
C 1.2366 0.0920 1.1691
C -0.6812 0.0467 -0.2747
O -2.5789 0.0119 -1.6902
H -0.2258 -0.5372 -2.2766